# Reaction energies (computed, isolated molecules, 298.15 K, from a machine-learned potential, ±3 kJ/mol)

reaction	type	reaction enthalpy (kJ/mol)
N#CN1CCOC(C(=O)O)C1 + CO (methanol) = COC(=O)C1CN(C#N)CCO1 + O (water)	esterification with methanol	-21
N#CN1CCOC(C(=O)O)C1 + ClCl (chlorine) = N#CN1CCOC(Cl)(C(=O)O)C1 + Cl (hydrogen chloride)	chlorination of a saturated carbon	-119
N#CN1CCOC(C(=O)O)C1 + CN (methylamine) = CNC(=O)C1CN(C#N)CCO1 + O (water)	condensation of the acid with methylamine	-47
N#CN1CCOC(C(=O)O)C1 + O (water) = NC(=O)N1CCOC(C(=O)O)C1	addition of water to the C≡N bond	-132
N#CN1CCOC(C(=O)O)C1 = N#CN1CCOCC1 + O=C=O (carbon dioxide)	loss of carbon dioxide	-34
N#CN1CCOC(C(=O)O)C1 + C (methane) = CC1CN(C#N)CCO1 + O=CO (formic acid)	exchange of groups with methane	15
N#CN1CCOC(C(=O)O)C1 + ClCl (chlorine) = N#CN1CCOC(C(=O)O)C1Cl + Cl (hydrogen chloride)	chlorination of a saturated carbon	-123
c1nc2c([nH]1)OCCC2 + O[N+](=O)[O-] (nitric acid) = O=[N+]([O-])c1nc2c([nH]1)OCCC2 + O (water)	nitration of the aromatic ring with nitric acid	-120
c1nc2c([nH]1)OCCC2 + ClCl (chlorine) = ClC1CCOc2[nH]cnc21 + Cl (hydrogen chloride)	chlorination of a saturated carbon	-131
c1nc2c([nH]1)OCCC2 + ClCl (chlorine) = Clc1nc2c([nH]1)OCCC2 + Cl (hydrogen chloride)	chlorination of the aromatic ring	-115
c1nc2c([nH]1)OCCC2 + ClCl (chlorine) = ClC1CCc2nc[nH]c2O1 + Cl (hydrogen chloride)	chlorination of a saturated carbon	-134
CCC(=O)CC1CC1 + [H][H] (hydrogen) = CCC(O)CC1CC1	hydrogenation of the C=O bond	-61
CCC(=O)CC1CC1 + O (water) = CCC(O)(O)CC1CC1	hydration of the carbonyl group	-26
CCC(=O)CC1CC1 + ClCl (chlorine) = CCC(=O)C(Cl)C1CC1 + Cl (hydrogen chloride)	chlorination of a saturated carbon	-121
CCC(=O)CC1CC1 + [H][H] (hydrogen) = CCCCC(=O)CC	opening of the three-membered ring with hydrogen	-154
CCC(=O)CC1CC1 + ClCl (chlorine) = O=C(CCCl)CC1CC1 + Cl (hydrogen chloride)	chlorination of a saturated carbon	-117
CCC(=O)CC1CC1 + [H][H] (hydrogen) = CCC(=O)CC(C)C	opening of the three-membered ring with hydrogen	-161
CCC(=O)CC1CC1 + C (methane) = CC1CC1 (methylcyclopropane) + CCC(C)=O (2-butanone)	exchange of groups with methane	9
CCC(=O)CC1CC1 + CN (methylamine) = CCC(CC1CC1)=NC + O (water)	imine formation with methylamine	3
C=Cc1nscc1C + O (water) = Cc1csnc1CCO	addition of water to the C=C bond	-42
C=Cc1nscc1C + Br (hydrogen bromide) = Cc1csnc1CCBr	addition of hydrogen bromide to the C=C bond	-67
C=Cc1nscc1C + ClCl (chlorine) = C=Cc1nsc(Cl)c1C + Cl (hydrogen chloride)	chlorination of the aromatic ring	-109
C=Cc1nscc1C + O[N+](=O)[O-] (nitric acid) = C=Cc1nsc([N+](=O)[O-])c1C + O (water)	nitration of the aromatic ring with nitric acid	-98
C=Cc1nscc1C + C=CC=C (1,3-butadiene) = Cc1csnc1C1CC=CCC1	Diels-Alder reaction with 1,3-butadiene	-160
C=Cc1nscc1C + ClCl (chlorine) = C=Cc1nscc1CCl + Cl (hydrogen chloride)	chlorination of a saturated carbon	-111
C=Cc1nscc1C + BrBr (bromine) = Cc1csnc1C(Br)CBr	addition of bromine to the C=C bond	-114
C=Cc1nscc1C + Br (hydrogen bromide) = Cc1csnc1C(C)Br	addition of hydrogen bromide to the C=C bond	-72